Geometry, computed (isolated molecules, Å, at the energy minimum):

21
C6H11NO3
O 1.06 -1.62 0.64
H -0.36 -0.51 -2.79
H -1.38 -1.74 -0.38
H 1.02 -0.37 3.54
H 2.27 -1.45 2.87
H -1.41 0.92 -2.72
H -2.24 -0.55 -1.37
H 0.20 1.30 1.38
C 1.67 -0.57 2.69
H 2.33 0.30 2.57
C -1.79 -0.73 -0.40
C -0.22 0.31 1.19
O 1.03 1.42 -0.87
N -0.76 0.26 -0.14
C 0.02 0.78 -1.12
H 1.15 1.64 -2.81
C 0.87 -0.73 1.43
H -1.02 0.15 1.91
C -0.39 0.57 -2.57
H -2.56 -0.64 0.35
O 0.49 1.26 -3.41
SMILES: CC(=O)CN(C)C(=O)CO

29
C10H12N2O4S
H -1.86 -3.34 0.27
O -0.47 -1.61 1.37
H 1.84 4.16 0.57
C 0.37 3.19 -0.69
C 0.66 1.01 1.02
S -1.82 -2.72 -2.00
C 2.35 2.32 2.38
H -3.04 -2.08 -0.16
H 0.26 4.03 -1.36
C -1.06 -1.36 0.34
H 1.44 0.82 3.46
C 1.39 2.18 1.23
O -2.01 -1.47 -2.69
H 0.78 0.14 1.65
C -0.36 2.04 -0.91
H 0.05 -4.08 -1.57
N -0.99 -0.20 -0.36
H -1.05 1.98 -1.75
C -2.00 -2.40 -0.26
C -0.13 -3.19 -2.16
O -2.65 -3.84 -2.33
C -0.22 0.94 -0.06
H -1.49 -0.18 -1.24
H 0.02 -3.40 -3.22
C 1.25 3.27 0.38
O 3.18 3.21 2.40
N 2.25 1.40 3.37
H 0.50 -2.36 -1.85
H 2.82 1.55 4.18
SMILES: CS(=O)(=O)CC(=O)Nc1cccc(C(N)=O)c1

44
C12H22F3N3O3S
H -3.96 0.90 2.86
O 0.19 -0.48 -3.18
C 0.07 -1.29 1.09
F -0.21 -0.18 -5.28
S -2.12 -0.33 2.23
H -2.02 1.13 -0.35
H 1.74 0.18 2.72
H 2.14 -1.54 -1.66
H 0.49 -2.06 -1.41
H 1.68 0.86 0.37
C 1.39 -1.15 0.32
C 1.20 -1.26 -1.19
N -0.18 0.81 -1.16
H 1.59 0.63 -2.14
H 1.99 -2.02 0.61
H -2.74 1.94 2.09
C 0.41 0.31 -4.23
C -0.86 -0.08 0.98
C 4.02 2.07 1.37
H 3.11 -0.82 2.29
C 2.59 0.11 2.03
H -2.14 -0.49 -2.25
H 3.82 1.92 0.32
H -0.33 0.80 1.35
H 4.66 2.89 1.65
N 2.20 0.02 0.63
C 0.73 0.01 -1.89
C -2.15 -0.79 -1.21
O -2.81 -1.57 1.97
H -1.65 -1.76 -1.15
H -3.63 -1.42 0.05
H -4.12 -1.20 -1.49
C -3.27 0.99 2.02
F 1.71 0.44 -4.53
H -0.42 1.64 -1.69
H -0.45 -2.18 0.74
F -0.05 1.57 -4.03
C 3.50 1.27 2.30
C -1.34 0.28 -0.44
N -3.54 -0.82 -0.75
H -3.78 0.87 1.07
O -1.47 -0.16 3.50
H 3.73 1.44 3.34
H 0.29 -1.45 2.14
SMILES: C=CCN[C@@H]1C[C@@H](OC(F)(F)F)N[C@@H](CN)[C@@H](S(C)(=O)=O)C1